Conformers (computed, gas phase, atoms numbered as in the SMILES, hydrogens last, machine-learned potential, ±0.1 kcal/mol):

C1CN[C@@H]2CCC[C@]2(O[C@H]2NCCS2)C1

{"conformer": "1", "shape": "C7-C8-O9-C10 -59°; C8-O9-C10-N11 96°; C5 on C4 equatorial; C7 on C8 axial; O9 on C8 equatorial", "delta_e_kcal_per_mol": 0.00}
{"conformer": "2", "shape": "C7-C8-O9-C10 -67°; C8-O9-C10-N11 122°; C5 on C4 equatorial; C7 on C8 axial; O9 on C8 equatorial", "delta_e_kcal_per_mol": 0.06}
{"conformer": "3", "shape": "C7-C8-O9-C10 179°; C8-O9-C10-N11 104°; C5 on C4 equatorial; C7 on C8 axial; O9 on C8 equatorial", "delta_e_kcal_per_mol": 0.90}
{"conformer": "4", "shape": "C7-C8-O9-C10 -72°; C8-O9-C10-N11 143°; C5 on C4 equatorial; C7 on C8 axial; O9 on C8 equatorial", "delta_e_kcal_per_mol": 1.12}
{"conformer": "5", "shape": "C7-C8-O9-C10 170°; C8-O9-C10-N11 131°; C5 on C4 equatorial; C7 on C8 axial; O9 on C8 equatorial", "delta_e_kcal_per_mol": 1.59}

C1CN[C@@H]2CCC[C@]23CCC[C@@H]3SC1

{"conformer": "1", "shape": "differs in other angles", "delta_e_kcal_per_mol": 0.00}
{"conformer": "2", "shape": "differs in other angles", "delta_e_kcal_per_mol": 1.11}
{"conformer": "3", "shape": "differs in other angles", "delta_e_kcal_per_mol": 3.01}
{"conformer": "4", "shape": "differs in other angles", "delta_e_kcal_per_mol": 3.28}
{"conformer": "5", "shape": "differs in other angles", "delta_e_kcal_per_mol": 7.23}